# Effects of one substituent, computed (isolated molecules, 298.15 K, machine-learned potential, ±0.02 eV)

## Bond dissociation enthalpy

substituent      molecule                           product                                    bond dissociation enthalpy (eV)
carbamoyl        C=Cc1ccc2nc(C(N)=O)[nH]c2c1        C=Cc1c[c]c2nc(C(N)=O)[nH]c2c1 + [H]        4.966
tert-butyl       C=Cc1ccc2nc(C(C)(C)C)[nH]c2c1      C=Cc1c[c]c2nc(C(C)(C)C)[nH]c2c1 + [H]      4.955
carboxy          C=Cc1ccc2nc(C(=O)O)[nH]c2c1        C=Cc1c[c]c2nc(C(=O)O)[nH]c2c1 + [H]        4.977
methylthio       C=Cc1ccc2nc(SC)[nH]c2c1            C=Cc1c[c]c2nc(SC)[nH]c2c1 + [H]            4.960
amino            C=Cc1ccc2nc(N)[nH]c2c1             C=Cc1c[c]c2nc(N)[nH]c2c1 + [H]             4.959
benzyl           C=Cc1ccc2nc(Cc3ccccc3)[nH]c2c1     C=Cc1c[c]c2nc(Cc3ccccc3)[nH]c2c1 + [H]     4.955
trifluoromethyl  C=Cc1ccc2nc(C(F)(F)F)[nH]c2c1      C=Cc1c[c]c2nc(C(F)(F)F)[nH]c2c1 + [H]      4.981
phenyl           C=Cc1ccc2nc(-c3ccccc3)[nH]c2c1     C=Cc1c[c]c2nc(-c3ccccc3)[nH]c2c1 + [H]     4.961
nitro            C=Cc1ccc2nc([N+](=O)[O-])[nH]c2c1  C=Cc1c[c]c2nc([N+](=O)[O-])[nH]c2c1 + [H]  4.994
methylsulfonyl   C=Cc1ccc2nc(S(C)(=O)=O)[nH]c2c1    C=Cc1c[c]c2nc(S(C)(=O)=O)[nH]c2c1 + [H]    4.978
hydroxymethyl    C=Cc1ccc2nc(CO)[nH]c2c1            C=Cc1c[c]c2nc(CO)[nH]c2c1 + [H]            4.959
methoxy          C=Cc1ccc2nc(OC)[nH]c2c1            C=Cc1c[c]c2nc(OC)[nH]c2c1 + [H]            4.959
acetamido        C=Cc1ccc2nc(NC(C)=O)[nH]c2c1       C=Cc1c[c]c2nc(NC(C)=O)[nH]c2c1 + [H]       4.957
aminomethyl      C=Cc1ccc2nc(CN)[nH]c2c1            C=Cc1c[c]c2nc(CN)[nH]c2c1 + [H]            4.953
cyano            C=Cc1ccc2nc(C#N)[nH]c2c1           C=Cc1c[c]c2nc(C#N)[nH]c2c1 + [H]           4.986
bromo            C=Cc1ccc2nc(Br)[nH]c2c1            C=Cc1c[c]c2nc(Br)[nH]c2c1 + [H]            4.975
formyl           C=Cc1ccc2nc(C=O)[nH]c2c1           C=Cc1c[c]c2nc(C=O)[nH]c2c1 + [H]           4.976
isopropyl        C=Cc1ccc2nc(C(C)C)[nH]c2c1         C=Cc1c[c]c2nc(C(C)C)[nH]c2c1 + [H]         4.955
hydroxy          C=Cc1ccc2nc(O)[nH]c2c1             C=Cc1c[c]c2nc(O)[nH]c2c1 + [H]             4.964
ethynyl          C#Cc1nc2ccc(C=C)cc2[nH]1           C#Cc1nc2[c]cc(C=C)cc2[nH]1 + [H]           4.971
ethyl            C=Cc1ccc2nc(CC)[nH]c2c1            C=Cc1c[c]c2nc(CC)[nH]c2c1 + [H]            4.965
mercapto         C=Cc1ccc2nc(S)[nH]c2c1             C=Cc1c[c]c2nc(S)[nH]c2c1 + [H]             4.966
vinyl            C=Cc1ccc2nc(C=C)[nH]c2c1           C=Cc1c[c]c2nc(C=C)[nH]c2c1 + [H]           4.956
dimethylamino    C=Cc1ccc2nc(N(C)C)[nH]c2c1         C=Cc1c[c]c2nc(N(C)C)[nH]c2c1 + [H]         4.957
fluoro           C=Cc1ccc2nc(F)[nH]c2c1             C=Cc1c[c]c2nc(F)[nH]c2c1 + [H]             4.974
methoxycarbonyl  C=Cc1ccc2nc(C(=O)OC)[nH]c2c1       C=Cc1c[c]c2nc(C(=O)OC)[nH]c2c1 + [H]       4.972
chloro           C=Cc1ccc2nc(Cl)[nH]c2c1            C=Cc1c[c]c2nc(Cl)[nH]c2c1 + [H]            4.975
acetyl           C=Cc1ccc2nc(C(C)=O)[nH]c2c1        C=Cc1c[c]c2nc(C(C)=O)[nH]c2c1 + [H]        4.969
methyl           C=Cc1ccc2nc(C)[nH]c2c1             C=Cc1c[c]c2nc(C)[nH]c2c1 + [H]             4.957
acetoxy          C=Cc1ccc2nc(OC(C)=O)[nH]c2c1       C=Cc1c[c]c2nc(OC(C)=O)[nH]c2c1 + [H]       4.965
cyclopropyl      C=Cc1ccc2nc(C3CC3)[nH]c2c1         C=Cc1c[c]c2nc(C3CC3)[nH]c2c1 + [H]         4.963
H                C=Cc1ccc2nc[nH]c2c1                C=Cc1c[c]c2nc[nH]c2c1 + [H]                4.961

substituent      molecule              product                       bond dissociation enthalpy (eV)
benzyl           Oc1cocc1Cc1ccccc1     Oc1co[c]c1Cc1ccccc1 + [H]     5.169
bromo            Oc1cocc1Br            Oc1co[c]c1Br + [H]            5.247
hydroxymethyl    OCc1cocc1O            OCc1[c]occ1O + [H]            5.166
methoxycarbonyl  COC(=O)c1cocc1O       COC(=O)c1[c]occ1O + [H]       5.199
cyano            N#Cc1cocc1O           N#Cc1[c]occ1O + [H]           5.234
carboxy          O=C(O)c1cocc1O        O=C(O)c1[c]occ1O + [H]        5.205
phenyl           Oc1cocc1-c1ccccc1     Oc1co[c]c1-c1ccccc1 + [H]     5.180
acetoxy          CC(=O)Oc1cocc1O       CC(=O)Oc1[c]occ1O + [H]       5.226
trifluoromethyl  Oc1cocc1C(F)(F)F      Oc1co[c]c1C(F)(F)F + [H]      5.219
dimethylamino    CN(C)c1cocc1O         CN(C)c1[c]occ1O + [H]         5.151
methylthio       CSc1cocc1O            CSc1[c]occ1O + [H]            5.088
methoxy          COc1cocc1O            COc1[c]occ1O + [H]            5.217
methylsulfonyl   CS(=O)(=O)c1cocc1O    CS(=O)(=O)c1[c]occ1O + [H]    5.234
nitro            O=[N+]([O-])c1cocc1O  O=[N+]([O-])c1[c]occ1O + [H]  5.276
tert-butyl       CC(C)(C)c1cocc1O      CC(C)(C)c1[c]occ1O + [H]      5.168
mercapto         Oc1cocc1S             Oc1co[c]c1S + [H]             5.206
fluoro           Oc1cocc1F             Oc1co[c]c1F + [H]             5.265
amino            Nc1cocc1O             Nc1[c]occ1O + [H]             5.162
isopropyl        CC(C)c1cocc1O         CC(C)c1[c]occ1O + [H]         5.183
ethyl            CCc1cocc1O            CCc1[c]occ1O + [H]            5.181
carbamoyl        NC(=O)c1cocc1O        NC(=O)c1[c]occ1O + [H]        5.121
cyclopropyl      Oc1cocc1C1CC1         Oc1co[c]c1C1CC1 + [H]         5.173
H                Oc1ccoc1              Oc1c[c]oc1 + [H]              5.183
formyl           O=Cc1cocc1O           O=Cc1[c]occ1O + [H]           5.160
aminomethyl      NCc1cocc1O            NCc1[c]occ1O + [H]            5.154
vinyl            C=Cc1cocc1O           C=Cc1[c]occ1O + [H]           5.186
ethynyl          C#Cc1cocc1O           C#Cc1[c]occ1O + [H]           5.208
hydroxy          Oc1cocc1O             Oc1[c]occ1O + [H]             5.219
acetamido        CC(=O)Nc1cocc1O       CC(=O)Nc1[c]occ1O + [H]       5.173
methyl           Cc1cocc1O             Cc1[c]occ1O + [H]             5.183
chloro           Oc1cocc1Cl            Oc1co[c]c1Cl + [H]            5.250
acetyl           CC(=O)c1cocc1O        CC(=O)c1[c]occ1O + [H]        5.144

## Proton affinity

substituent      molecule            product                 proton affinity (eV)
ethyl            C=CCSCCC            C=CC[SH+]CCC            8.846
phenyl           C=CCSCc1ccccc1      C=CC[SH+]Cc1ccccc1      8.894
fluoro           C=CCSCF             C=CC[SH+]CF             8.296
hydroxymethyl    C=CCSCCO            C=CC[SH+]CCO            8.885
ethynyl          C#CCSCC=C           C#CC[SH+]CC=C           8.631
acetoxy          C=CCSCOC(C)=O       C=CC[SH+]COC(C)=O       8.676
cyclopropyl      C=CCSCC1CC1         C=CC[SH+]CC1CC1         8.920
tert-butyl       C=CCSCC(C)(C)C      C=CC[SH+]CC(C)(C)C      8.932
aminomethyl      C=CCSCCN            C=CC[SH+]CCN            9.076
vinyl            C=CCSCC=C           C=CC[SH+]CC=C           8.826
carbamoyl        C=CCSCC(N)=O        C=CC[SH+]CC(N)=O        8.822
methylsulfonyl   C=CCSCS(C)(=O)=O    C=CC[SH+]CS(C)(=O)=O    8.454
trifluoromethyl  C=CCSCC(F)(F)F      C=CC[SH+]CC(F)(F)F      8.246
H                C=CCSC              C=CC[SH+]C              8.713
methylthio       C=CCSCSC            C=CC[SH+]CSC            8.807
chloro           C=CCSCCl            C=CC[SH+]CCl            8.356
bromo            C=CCSCBr            C=CC[SH+]CBr            8.370
benzyl           C=CCSCCc1ccccc1     C=CC[SH+]CCc1ccccc1     9.017
isopropyl        C=CCSCC(C)C         C=CC[SH+]CC(C)C         8.896
methoxy          C=CCSCOC            C=CC[SH+]COC            8.675
amino            C=CCSCN             C=CC[SH+]CN             8.836
methoxycarbonyl  C=CCSCC(=O)OC       C=CC[SH+]CC(=O)OC       8.779
mercapto         C=CCSCS             C=CC[SH+]CS             8.551
acetamido        C=CCSCNC(C)=O       C=CC[SH+]CNC(C)=O       8.885
methyl           C=CCSCC             C=CC[SH+]CC             8.818
carboxy          C=CCSCC(=O)O        C=CC[SH+]CC(=O)O        8.628
cyano            C=CCSCC#N           C=CC[SH+]CC#N           8.088
hydroxy          C=CCSCO             C=CC[SH+]CO             8.587
nitro            C=CCSC[N+](=O)[O-]  C=CC[SH+]C[N+](=O)[O-]  8.055
acetyl           C=CCSCC(C)=O        C=CC[SH+]CC(C)=O        8.820
formyl           C=CCSCC=O           C=CC[SH+]CC=O           8.615